Electron affinities of radicals (calculated, isolated molecules, 298.15 K, ±0.6 kcal/mol)

{"radical": "CC(C)c1ccc2c(c1)[N]C(Cl)=N2", "anion": "CC(C)c1ccc2nc(Cl)[n-]c2c1", "electron_affinity_kcal_per_mol": 77.6}